Conformers (calculated, gas phase, atoms numbered as in the SMILES, hydrogens last, ±0.1 kcal/mol)

O=C(Nc1cnnnc1)[C@H]1CCCC[C@@H]2CCSC[C@H]21

| conformer | shape | energy above the lowest (kcal/mol) |
| --- | --- | --- |
| 1 | O1-C2-N3-C4 -2°; C2-N3-C4-C5 -178°; O1-C2-C10-C11 -18°; C14 on C15 equatorial; C10 on C20 equatorial | 0.00 |
| 2 | O1-C2-N3-C4 3°; C2-N3-C4-C5 -3°; O1-C2-C10-C11 -123°; C14 on C15 equatorial; C10 on C20 equatorial | 0.52 |
| 3 | O1-C2-N3-C4 3°; C2-N3-C4-C5 2°; O1-C2-C10-C11 -107°; C14 on C15 equatorial; C10 on C20 equatorial | 0.55 |
| 4 | O1-C2-N3-C4 2°; C2-N3-C4-C5 177°; O1-C2-C10-C11 155°; C14 on C15 equatorial; C10 on C20 equatorial | 1.41 |
| 5 | O1-C2-N3-C4 -2°; C2-N3-C4-C5 2°; O1-C2-C10-C11 -57° | 2.70 |

O=C(Nc1cnnnc1)[C@H]1CCCC[C@@H]2CCSC[C@@H]21

| conformer | shape | energy above the lowest (kcal/mol) |
| --- | --- | --- |
| 1 | O1-C2-N3-C4 -6°; C2-N3-C4-C5 -168°; O1-C2-C10-C11 -46°; C14 on C15 equatorial; C10 on C20 axial | 0.00 |
| 2 | O1-C2-N3-C4 -7°; C2-N3-C4-C5 -163°; O1-C2-C10-C11 -48° | 2.96 |
| 3 | O1-C2-N3-C4 2°; C2-N3-C4-C5 -177°; O1-C2-C10-C11 -73° | 3.60 |
| 4 | O1-C2-N3-C4 1°; C2-N3-C4-C5 4°; O1-C2-C10-C11 -65° | 3.60 |

O=C(Nc1cnnnc1)Nc1ncc(O/C=C/Nc2nnn[nH]2)o1

| conformer | shape | energy above the lowest (kcal/mol) |
| --- | --- | --- |
| 1 | O1-C2-N3-C4 1°; C2-N3-C4-C5 -2°; O1-C2-N10-C11 -179°; C2-N10-C11-N12 -2°; C13-C14-O15-C16 16°; hydrogen bond N3-H···N12 1.90 Å | 0.00 |
| 2 | O1-C2-N3-C4 -1°; C2-N3-C4-C5 179°; O1-C2-N10-C11 179°; C2-N10-C11-N12 2°; C13-C14-O15-C16 -16°; hydrogen bond N3-H···N12 1.90 Å | 0.00 |
| 3 | O1-C2-N3-C4 0°; C2-N3-C4-C5 0°; O1-C2-N10-C11 -179°; C2-N10-C11-N12 -1°; C13-C14-O15-C16 -14°; hydrogen bond N3-H···N12 1.90 Å | 0.08 |
| 4 | O1-C2-N3-C4 0°; C2-N3-C4-C5 -2°; O1-C2-N10-C11 180°; C2-N10-C11-N12 0°; C13-C14-O15-C16 15°; hydrogen bond N3-H···N12 1.91 Å | 0.46 |
| 5 | O1-C2-N3-C4 -1°; C2-N3-C4-C5 179°; O1-C2-N10-C11 178°; C2-N10-C11-N12 3°; C13-C14-O15-C16 -120°; hydrogen bond N3-H···N12 1.90 Å | 0.73 |